Effects of one substituent (calculated, isolated molecules, 298.15 K, machine-learned potential, ±2 kJ/mol)

Bond dissociation enthalpy

substituent	molecule	product	bond dissociation enthalpy (kJ/mol)
H	styrene, C=Cc1ccccc1	C=Cc1c[c]ccc1 + [H]	471
aminomethyl	C=Cc1ccccc1CN	C=Cc1c[c]ccc1CN + [H]	471
carboxy	C=Cc1ccccc1C(=O)O	C=Cc1c[c]ccc1C(=O)O + [H]	471
benzyl	C=Cc1ccccc1Cc1ccccc1	C=Cc1c[c]ccc1Cc1ccccc1 + [H]	472
cyclopropyl	C=Cc1ccccc1C1CC1	C=Cc1c[c]ccc1C1CC1 + [H]	472
phenyl	C=Cc1ccccc1-c1ccccc1	C=Cc1c[c]ccc1-c1ccccc1 + [H]	472
vinyl	C=Cc1ccccc1C=C	C=Cc1c[c]ccc1C=C + [H]	472
mercapto	C=Cc1ccccc1S	C=Cc1c[c]ccc1S + [H]	473
dimethylamino	C=Cc1ccccc1N(C)C	C=Cc1c[c]ccc1N(C)C + [H]	474
acetamido	C=Cc1ccccc1NC(C)=O	C=Cc1c[c]ccc1NC(C)=O + [H]	474
fluoro	C=Cc1ccccc1F	C=Cc1c[c]ccc1F + [H]	475
amino	C=Cc1ccccc1N	C=Cc1c[c]ccc1N + [H]	475

substituent	molecule	product	bond dissociation enthalpy (kJ/mol)
fluoro	C=CCC(=O)OCF	C=CC[C]=O + [O]CF	396
chloro	C=CCC(=O)OCCl	C=CC[C]=O + [O]CCl	403
carbamoyl	C=CCC(=O)OCC(N)=O	C=CC[C]=O + NC(=O)C[O]	410
mercapto	C=CCC(=O)OCS	C=CC[C]=O + [O]CS	416
cyclopropyl	C=CCC(=O)OCC1CC1	C=CC[C]=O + [O]CC1CC1	417
hydroxymethyl	C=CCC(=O)OCCO	C=CC[C]=O + [O]CCO	417
dimethylamino	C=CCC(=O)OCN(C)C	C=CC[C]=O + CN(C)C[O]	417
vinyl	C=CCOC(=O)CC=C	C=CC[O] + C=CC[C]=O	418
methyl	C=CCC(=O)OCC	C=CC[C]=O + CC[O]	418
4-aminophenyl	C=CCC(=O)OCc1ccc(N)cc1	C=CC[C]=O + Nc1ccc(C[O])cc1	420
amino	C=CCC(=O)OCN	C=CC[C]=O + NC[O]	420
acetamido	C=CCC(=O)OCNC(C)=O	C=CC[C]=O + CC(=O)NC[O]	422

Deprotonation enthalpy

substituent	molecule	product	deprotonation enthalpy (kJ/mol)
nitro	CS(=O)(=O)CC#CC[N+](=O)[O-]	CS(=O)(=O)CC#C[CH-][N+](=O)[O-]	1377
formyl	CS(=O)(=O)CC#CCC=O	CS(=O)(=O)CC#C[CH-]C=O	1406
cyano	CS(=O)(=O)CC#CCC#N	CS(=O)(=O)CC#C[CH-]C#N	1409
acetyl	CC(=O)CC#CCS(C)(=O)=O	CC(=O)[CH-]C#CCS(C)(=O)=O	1418
carboxy	CS(=O)(=O)CC#CCC(=O)O	CS(=O)(=O)CC#C[CH-]C(=O)O	1420
methoxycarbonyl	COC(=O)CC#CCS(C)(=O)=O	COC(=O)[CH-]C#CCS(C)(=O)=O	1431
carbamoyl	CS(=O)(=O)CC#CCC(N)=O	CS(=O)(=O)CC#C[CH-]C(N)=O	1446